Distorted molecules, computed positions (Å), relaxed positions (Å), forces (eV/Å, ±0.009) and work on the way back, half of force times distance (eV). Atoms in the order of the SMILES, hydrogens last

## OCc1ccc([C@@H]2CO2)o1

18
positions, relaxed positions, forces, work
O 0.164 -0.329 3.479 0.164 -0.329 3.479 -0.043 -0.034 -0.133 0.000
C -0.734 -0.925 2.553 -0.734 -0.925 2.553 0.109 -0.366 -0.012 0.000
C -0.246 -0.863 1.154 -0.246 -0.863 1.154 -3.352 7.181 7.422 0.000
C 0.151 -1.467 0.202 0.164 -1.785 0.250 1.785 -21.442 0.115 3.424
C 0.539 -1.065 -0.932 0.539 -1.065 -0.932 1.903 4.962 -6.309 0.000
C 0.331 0.244 -0.650 0.331 0.244 -0.650 0.036 2.327 -0.623 0.000
C 0.519 1.477 -1.427 0.519 1.477 -1.427 -0.033 0.159 0.134 0.000
C -0.203 1.702 -2.684 -0.203 1.702 -2.684 0.007 -0.014 -0.008 0.000
O 1.168 1.297 -2.680 1.168 1.297 -2.680 0.001 -0.043 -0.004 0.000
O -0.150 0.392 0.616 -0.150 0.392 0.616 -0.199 3.742 -0.260 0.000
H 0.303 0.579 3.204 0.303 0.579 3.204 0.004 0.006 0.008 0.000
H -0.831 -1.968 2.844 -0.831 -1.968 2.844 -0.006 0.005 -0.003 0.000
H -1.719 -0.457 2.623 -1.719 -0.457 2.623 0.052 0.002 -0.077 0.000
H 0.206 -2.848 0.408 0.206 -2.848 0.408 -0.177 3.811 -0.536 0.000
H 0.927 -1.452 -1.856 0.927 -1.452 -1.856 -0.086 -0.326 0.313 0.000
H 0.842 2.342 -0.858 0.842 2.342 -0.858 0.005 0.029 -0.024 0.000
H -0.378 2.714 -3.023 -0.378 2.714 -3.023 -0.009 0.000 0.002 0.000
H -0.899 0.944 -3.020 -0.899 0.944 -3.020 -0.002 0.000 -0.005 0.000

Sum of the work: 3.424 eV. Energy above the relaxed shape: 3.703 eV

## c1ccc(O[C@@H]2COOO2)cc1

20
positions, relaxed positions, forces, work
C -0.965 1.159 -2.870 -0.932 1.193 -2.854 2.103 0.191 1.073 0.047
C -2.021 0.755 -2.095 -2.009 0.753 -2.091 -0.257 -0.429 0.605 0.000
C -1.761 0.235 -0.810 -1.804 0.231 -0.824 -3.149 0.089 -1.118 0.075
C -0.507 0.157 -0.314 -0.511 0.150 -0.313 -0.208 -0.116 -0.288 0.001
O -0.440 -0.392 0.896 -0.406 -0.382 0.951 1.859 -0.861 2.235 0.089
C 0.881 -0.813 1.347 0.858 -0.801 1.358 -1.647 1.051 -0.495 0.023
C 0.696 -1.511 2.655 0.719 -1.537 2.684 0.174 -1.894 0.912 0.040
O 0.851 -0.514 3.621 0.855 -0.489 3.622 0.045 0.764 -0.210 0.010
O 2.008 0.126 3.099 2.005 0.157 3.104 0.112 0.180 0.049 0.003
O 1.708 0.278 1.648 1.690 0.303 1.670 -0.074 0.041 0.263 0.004
C 0.549 0.591 -1.063 0.574 0.598 -1.057 3.158 0.591 -0.036 0.041
C 0.360 1.107 -2.332 0.351 1.114 -2.333 -1.052 0.099 -0.843 0.006
H -1.085 1.595 -3.815 -1.093 1.601 -3.842 -0.342 0.369 -1.175 0.018
H -3.039 0.818 -2.493 -3.014 0.814 -2.484 0.395 -0.098 0.341 0.007
H -2.620 -0.140 -0.217 -2.627 -0.121 -0.217 0.808 0.311 -0.303 0.000
H 1.316 -1.387 0.554 1.335 -1.389 0.573 0.330 -0.449 -0.350 0.000
H -0.304 -1.944 2.795 -0.270 -1.968 2.806 0.387 0.157 -0.240 0.003
H 1.496 -2.270 2.821 1.510 -2.275 2.811 -0.592 0.345 -0.347 -0.003
H 1.603 0.588 -0.651 1.575 0.581 -0.652 -1.438 -0.049 -0.481 0.021
H 1.217 1.478 -2.918 1.195 1.466 -2.910 -0.610 -0.292 0.410 0.010

Sum of the work: 0.393 eV. Energy above the relaxed shape: 0.398 eV